Enthalpies of isomers (calculated, isolated molecules, 298.15 K)

C12H14O3 (±1 kJ/mol):

{"isomer": "COC(=O)/C=C(/O)Cc1ccc(C)cc1", "enthalpy_above_the_lowest_of_these_kj_per_mol": 35.0}
{"isomer": "COC(=O)/C=C(\\O)Cc1ccc(C)cc1", "enthalpy_above_the_lowest_of_these_kj_per_mol": 0.0}

C11H13NO (±2 kJ/mol):

{"isomer": "C=CCC(=O)c1cccc(CN)c1", "enthalpy_above_the_lowest_of_these_kj_per_mol": 56.1}
{"isomer": "COC[C@@H](CC#N)c1ccccc1", "enthalpy_above_the_lowest_of_these_kj_per_mol": 54.4}
{"isomer": "N#CC[C@@H](CCO)c1ccccc1", "enthalpy_above_the_lowest_of_these_kj_per_mol": 15.1}
{"isomer": "NC(=O)[C@@H](c1ccccc1)C1CC1", "enthalpy_above_the_lowest_of_these_kj_per_mol": 10.9}
{"isomer": "C=C[C@@H](NC(C)=O)c1ccccc1", "enthalpy_above_the_lowest_of_these_kj_per_mol": 0.0}